## Reaction enthalpies from bond strengths, computed (isolated molecules, 298.15 K, bond dissociation enthalpies in kJ/mol, machine-learned potential, ±1.8 kJ/mol)

N#CC(N)CC(F)(F)F + water, O -> OC(F)(F)F + CC(N)C#N: ΔH -1.2 kJ/mol
  broken: C-C in N#CC(N)CC(F)(F)F 414.6, O-H in water, O 496.4
  formed: C-O in OC(F)(F)F 479.6, C-H in CC(N)C#N 432.6

C=CC(C)=S + ammonia, N -> C=CC(N)=S + methane, C: ΔH -36.9 kJ/mol
  broken: C-C in C=CC(C)=S 341.2, N-H in ammonia, N 448.6
  formed: C-N in C=CC(N)=S 388.7, C-H in methane, C 438.0

CC(C)CC=O + ammonia, N -> CC(C)C(N)C=O + hydrogen, [H][H]: ΔH 70.0 kJ/mol
  broken: C-H in CC(C)CC=O 380.4, N-H in ammonia, N 448.6
  formed: C-N in CC(C)C(N)C=O 323.6, H-H in hydrogen, [H][H] 435.4

CC(N)(O)F + hydrogen bromide, Br -> CC(N)(O)Br + hydrogen fluoride, F: ΔH 8.6 kJ/mol
  broken: C-F in CC(N)(O)F 506.9, Br-H in hydrogen bromide, Br 364.7
  formed: C-Br in CC(N)(O)Br 292.7, F-H in hydrogen fluoride, F 570.3